Calculated isomers (isolated molecules, 298.15 K)

C5H10N2O2 (±0.8 kJ/mol):

isomer: ΔH relative to the lowest isomer listed (kJ/mol)
NC/C=N/C(=O)CCO: 8
NC/C=N\C(=O)CCO: 0

C13H19F3N4O (±1.3 kJ/mol):

N#C[C@@H]1CC[C@@H](NC(=O)N[C@@H]2CCC[C@H](C(F)(F)F)C2)N1: 0
N#C[C@@H]1CC[C@@H](NC(=O)N[C@H]2CCC[C@H](C(F)(F)F)C2)N1: 4
N#C[C@@H]1CC[C@@H](NC(=O)N[C@@H]2CCC[C@@H](C(F)(F)F)C2)N1: 7
N#C[C@@H]1CC[C@@H](NC(=O)N[C@H]2CCC[C@@H](C(F)(F)F)C2)N1: 0

C12H16F2N2O3S (±1.3 kJ/mol):

O[C@@H](c1nsc(C(F)F)n1)[C@@H]1C[C@@H]2OCCC[C@@H]2CO1: 27
O[C@@H](c1nsc(C(F)F)n1)[C@@H]1C[C@H]2OCCC[C@H]2CO1: 0
O[C@@H](c1nsc(C(F)F)n1)[C@@H]1C[C@H]2OCCC[C@@H]2CO1: 19
O[C@@H](c1nsc(C(F)F)n1)[C@H]1C[C@@H]2OCCC[C@@H]2CO1: 24

C11H18 (±0.9 kJ/mol):

C=C(C)/C(=C\C(C)C)C1CC1: 5
C=C(C)/C(=C/C(C)C)C1CC1: 0

C12H18ClF2NO2S (±1.2 kJ/mol):

COC(=O)[C@@]1(Cl)C[C@@H](C)[C@H]2C[C@@H](C(F)(F)S)NC[C@H]21: 14
COC(=O)[C@@]1(Cl)C[C@@H](C)[C@H]2C[C@@H](C(F)(F)S)NC[C@@H]21: 6
COC(=O)[C@@]1(Cl)C[C@@H](C)[C@@H]2C[C@H](C(F)(F)S)NC[C@H]21: 0
COC(=O)[C@@]1(Cl)C[C@@H](C)[C@@H]2C[C@@H](C(F)(F)S)NC[C@@H]21: 2

C6H10O5 (±2 kJ/mol):

COC(=O)COCCC(=O)O: 44
CCOC(=O)[C@@H](O)OC(C)=O: 4
CC(=O)OC[C@@H](C)C(=O)OO: 226
CC(=O)OCOCCC(=O)O: 5
CCOC(=O)OCOC(C)=O: 0
CC(=O)OCC(=O)[C@@H](O)CO: 58
COCOC(=O)OCC(C)=O: 94
CC(=O)OOC(=O)CCCO: 245
CC(=O)[C@@H](O)C(=O)OCCO: 70
COCOC(=O)COC(C)=O: 67
CC(=O)COC(=O)OCCO: 66
COC(=O)COC(=O)[C@@H](C)O: 34

C4H4N2O4 (±0.8 kJ/mol):

O=C[C@@H]1NC(=O)[C@@H]1[N+](=O)[O-]: 2
O=C[C@@H]1NC(=O)[C@H]1[N+](=O)[O-]: 0

C12H21ClN2O2S (±1.2 kJ/mol):

O=S(=O)(NC1CCCCC1)[C@@]12CC[C@@H]1C[C@@H](Cl)N2: 1
O=S(=O)(NC1CCCCC1)[C@@]12CC[C@@H]1C[C@H](Cl)N2: 0
O=S(=O)(NC1CCCCC1)[C@@]12CC[C@H]1C[C@@H](Cl)N2: 132